# Conformers (computed, gas phase, atoms numbered as in the SMILES, hydrogens last, ±0.1 kcal/mol)

## COC(=O)CC(=O)O[C@H](C)CC=O

conformer	shape	ΔE (kcal/mol)
1	C1-O2-C3-O4 0°; O2-C3-C5-C6 -171°; C3-C5-C6-O7 -105°; C5-C6-O8-C9 -170°; C6-O8-C9-C10 -87°	0.00
2	C1-O2-C3-O4 4°; O2-C3-C5-C6 80°; C3-C5-C6-O7 2°; C5-C6-O8-C9 179°; C6-O8-C9-C10 -160°	0.20
3	C1-O2-C3-O4 0°; O2-C3-C5-C6 -174°; C3-C5-C6-O7 -108°; C5-C6-O8-C9 -174°; C6-O8-C9-C10 -91°	0.51
4	C1-O2-C3-O4 -4°; O2-C3-C5-C6 -77°; C3-C5-C6-O7 -7°; C5-C6-O8-C9 178°; C6-O8-C9-C10 -81°	0.77
5	C1-O2-C3-O4 4°; O2-C3-C5-C6 80°; C3-C5-C6-O7 1°; C5-C6-O8-C9 179°; C6-O8-C9-C10 -82°	0.77

## O=C(CCO)OCC(F)(F)F

conformer	shape	ΔE (kcal/mol)
1	O1-C2-C3-C4 -8°; C2-C3-C4-O5 64°; C3-C4-O5-H16 -66°; O1-C2-O6-C7 -1°; C2-O6-C7-C8 178°; hydrogen bond O5-H···O1 2.19 Å	0.00
2	O1-C2-C3-C4 6°; C2-C3-C4-O5 -64°; C3-C4-O5-H16 68°; O1-C2-O6-C7 -2°; C2-O6-C7-C8 -102°; hydrogen bond O5-H···O1 2.20 Å	0.08
3	O1-C2-C3-C4 -37°; C2-C3-C4-O5 -69°; C3-C4-O5-H16 166°; O1-C2-O6-C7 0°; C2-O6-C7-C8 -180°	2.08
4	O1-C2-C3-C4 -127°; C2-C3-C4-O5 -77°; C3-C4-O5-H16 59°; O1-C2-O6-C7 0°; C2-O6-C7-C8 -179°	2.17
5	O1-C2-C3-C4 0°; C2-C3-C4-O5 180°; C3-C4-O5-H16 179°; O1-C2-O6-C7 0°; C2-O6-C7-C8 180°	2.38

## CC(=O)[C@H](N)C#Cn1nncc1OC(F)(F)F

conformer	shape	ΔE (kcal/mol)
1	C1-C2-C4-N5 172°; C2-C4-N5-H22 39°; C11-C12-O13-C14 -6°; C12-O13-C14-F15 60°	0.00
2	C1-C2-C4-N5 174°; C2-C4-N5-H22 43°; C11-C12-O13-C14 -12°; C12-O13-C14-F15 -60°	0.02
3	C1-C2-C4-N5 -164°; C2-C4-N5-H22 -154°; C11-C12-O13-C14 -3°; C12-O13-C14-F15 -60°	0.26
4	C1-C2-C4-N5 172°; C2-C4-N5-H22 38°; C11-C12-O13-C14 -1°; C12-O13-C14-F15 -180°	0.33
5	C1-C2-C4-N5 174°; C2-C4-N5-H22 35°; C11-C12-O13-C14 -1°; C12-O13-C14-F15 -180°	0.41

## C(=C/[C@H]1CO1)/C=C/c1ccncc1

conformer	shape	ΔE (kcal/mol)
1	C1-C2-C3-C4 150°; C2-C1-C6-C7 179°; C6-C7-C8-C9 167°	0.00
2	C1-C2-C3-C4 -78°; C2-C1-C6-C7 -179°; C6-C7-C8-C9 180°	0.44
3	C1-C2-C3-C4 177°; C2-C1-C6-C7 40°; C6-C7-C8-C9 -166°	3.05

## C[C@H](CCl)c1ccnnc1C(=O)/C=N/O

conformer	shape	ΔE (kcal/mol)
1	C1-C2-C3-Cl4 -63°; C1-C2-C5-C6 32°; N9-C10-C11-O12 157°; C10-C11-C13-N14 -179°; C13-N14-O15-H25 180°	0.00
2	C1-C2-C3-Cl4 61°; C1-C2-C5-C6 37°; N9-C10-C11-O12 125°; C10-C11-C13-N14 -18°; C13-N14-O15-H25 -178°	0.63
3	C1-C2-C3-Cl4 179°; C1-C2-C5-C6 88°; N9-C10-C11-O12 -155°; C10-C11-C13-N14 179°; C13-N14-O15-H25 -180°	0.95

## C=CC[C@H]1C(=O)NC(=O)[C@H]1OC(C)=O

conformer	shape	ΔE (kcal/mol)
1	C1-C2-C3-C4 108°; C2-C3-C4-C5 -57°; C8-C10-O11-C12 -98°; C10-O11-C12-C13 173°	0.00
2	C1-C2-C3-C4 135°; C2-C3-C4-C5 167°; C8-C10-O11-C12 -152°; C10-O11-C12-C13 177°	0.06
3	C1-C2-C3-C4 -111°; C2-C3-C4-C5 -50°; C8-C10-O11-C12 -162°; C10-O11-C12-C13 178°	0.38
4	C1-C2-C3-C4 123°; C2-C3-C4-C5 167°; C8-C10-O11-C12 49°; C10-O11-C12-C13 -176°	0.89
5	C1-C2-C3-C4 -126°; C2-C3-C4-C5 61°; C8-C10-O11-C12 -163°; C10-O11-C12-C13 179°	1.30